Calculated forces (±0.00018 hartree/bohr), one bond to hydrogen stretched or pressed. Atoms in the order of the SMILES, hydrogens last

molecule	bond	relaxed length (bohr)	length (bohr)	force on H, away from its neighbour (hartree/bohr)	energy above the relaxed shape (hartree)
CON(C)C(=O)O	C4–H13	2.049	2.459	-0.0808	0.0202
O=P(O)(O)CBr	O4–H8	1.816	1.671	0.1023	0.0068